Conformers (computed, gas phase, atoms numbered as in the SMILES, hydrogens last, from a machine-learned potential, ±0.004 eV)

CC(C)(C)/C=C/C=C/C#N

| conformer | shape | relative energy (eV) |
| --- | --- | --- |
| 1 | C1-C2-C5-C6 121°; C5-C6-C7-C8 180° | 0.000 |
| 2 | C1-C2-C5-C6 121°; C5-C6-C7-C8 -32° | 0.139 |

CC(C)(C)/C=C/C=C/C(=O)O

| conformer | shape | relative energy (eV) |
| --- | --- | --- |
| 1 | C1-C2-C5-C6 121°; C5-C6-C7-C8 -180°; C7-C8-C9-O10 1°; C8-C9-O11-H25 -180° | 0.000 |
| 2 | C1-C2-C5-C6 0°; C5-C6-C7-C8 -180°; C7-C8-C9-O10 -179°; C8-C9-O11-H25 -180° | 0.014 |
| 3 | C1-C2-C5-C6 120°; C5-C6-C7-C8 -30°; C7-C8-C9-O10 0°; C8-C9-O11-H25 -180° | 0.139 |
| 4 | C1-C2-C5-C6 121°; C5-C6-C7-C8 -180°; C7-C8-C9-O10 0°; C8-C9-O11-H25 0° | 0.229 |
| 5 | C1-C2-C5-C6 -1°; C5-C6-C7-C8 178°; C7-C8-C9-O10 160°; C8-C9-O11-H25 -8° | 0.275 |

CC(C)(C)/C=C\C=C/C(=O)O

| conformer | shape | relative energy (eV) |
| --- | --- | --- |
| 1 | C1-C2-C5-C6 -180°; C5-C6-C7-C8 180°; C7-C8-C9-O10 0°; C8-C9-O11-H25 -180° | 0.000 |
| 2 | C1-C2-C5-C6 0°; C5-C6-C7-C8 180°; C7-C8-C9-O10 1°; C8-C9-O11-H25 180° | 0.013 |
| 3 | C1-C2-C5-C6 62°; C5-C6-C7-C8 -180°; C7-C8-C9-O10 -179°; C8-C9-O11-H25 -180° | 0.060 |
| 4 | C1-C2-C5-C6 -2°; C5-C6-C7-C8 -179°; C7-C8-C9-O10 -178°; C8-C9-O11-H25 180° | 0.077 |

CC(C)(C)/C=C\C=C\C(=O)O

| conformer | shape | relative energy (eV) |
| --- | --- | --- |
| 1 | C1-C2-C5-C6 -61°; C5-C6-C7-C8 -180°; C7-C8-C9-O10 0°; C8-C9-O11-H25 180° | 0.000 |
| 2 | C1-C2-C5-C6 0°; C5-C6-C7-C8 180°; C7-C8-C9-O10 0°; C8-C9-O11-H25 180° | 0.010 |
| 3 | C1-C2-C5-C6 -62°; C5-C6-C7-C8 -180°; C7-C8-C9-O10 -180°; C8-C9-O11-H25 180° | 0.018 |
| 4 | C1-C2-C5-C6 0°; C5-C6-C7-C8 180°; C7-C8-C9-O10 -180°; C8-C9-O11-H25 -180° | 0.027 |
| 5 | C1-C2-C5-C6 102°; C5-C6-C7-C8 -56°; C7-C8-C9-O10 0°; C8-C9-O11-H25 -180° | 0.213 |

CC(C)(C)/C=C/C=C/[C@@H]1CO1

| conformer | shape | relative energy (eV) |
| --- | --- | --- |
| 1 | C1-C2-C5-C6 -121°; C5-C6-C7-C8 -179°; C7-C8-C9-C10 -152° | 0.000 |
| 2 | C1-C2-C5-C6 1°; C5-C6-C7-C8 -179°; C7-C8-C9-C10 68° | 0.030 |
| 3 | C1-C2-C5-C6 121°; C5-C6-C7-C8 35°; C7-C8-C9-C10 70° | 0.159 |
| 4 | C1-C2-C5-C6 122°; C5-C6-C7-C8 33°; C7-C8-C9-C10 -42° | 0.230 |

CC(C)(C)/C=C/C=C\[C@@H]1CO1

| conformer | shape | relative energy (eV) |
| --- | --- | --- |
| 1 | C1-C2-C5-C6 120°; C5-C6-C7-C8 179°; C7-C8-C9-C10 78° | 0.000 |
| 2 | C1-C2-C5-C6 120°; C5-C6-C7-C8 180°; C7-C8-C9-C10 -85° | 0.021 |
| 3 | C1-C2-C5-C6 -1°; C5-C6-C7-C8 39°; C7-C8-C9-C10 -138° | 0.047 |
| 4 | C1-C2-C5-C6 2°; C5-C6-C7-C8 -41°; C7-C8-C9-C10 -179° | 0.073 |